Bond lengths and angles of COC/C=C/C(=O)OC (computed, isolated molecules, atoms numbered as in the SMILES, hydrogens last)

bond: length (Å)
C1-O2: 1.409
O2-C3: 1.403
C3-C4: 1.487
C4=C5: 1.332
C5-C6: 1.477
C6=O7: 1.207
C6-O8: 1.345
O8-C9: 1.430

angle: value (degrees)
C1-O2-C3: 111.5
O2-C3-C4: 110.7
C3-C4-C5: 124.5
C4-C5-C6: 119.7
C5-C6-O7: 126.0
C5-C6-O8: 110.8
O7-C6-O8: 123.2
C6-O8-C9: 114.3